Effects of one substituent, computed (isolated molecules, 298.15 K, ±2 kJ/mol)

Bond dissociation enthalpy:

{"substituent": "4-fluorophenyl", "molecule": "C=CC(OC=N)c1ccc(F)cc1", "product": "C=[C]C(OC=N)c1ccc(F)cc1 + [H]", "bond_dissociation_enthalpy_kj_per_mol": 458.3}
{"substituent": "4-nitrophenyl", "molecule": "C=CC(OC=N)c1ccc([N+](=O)[O-])cc1", "product": "C=[C]C(OC=N)c1ccc([N+](=O)[O-])cc1 + [H]", "bond_dissociation_enthalpy_kj_per_mol": 458.6}
{"substituent": "benzyl", "molecule": "C=CC(Cc1ccccc1)OC=N", "product": "C=[C]C(Cc1ccccc1)OC=N + [H]", "bond_dissociation_enthalpy_kj_per_mol": 459.0}
{"substituent": "hydroxymethyl", "molecule": "C=CC(CO)OC=N", "product": "C=[C]C(CO)OC=N + [H]", "bond_dissociation_enthalpy_kj_per_mol": 459.1}
{"substituent": "dimethylphosphino", "molecule": "C=CC(OC=N)P(C)C", "product": "C=[C]C(OC=N)P(C)C + [H]", "bond_dissociation_enthalpy_kj_per_mol": 460.1}

{"substituent": "ethynyl", "molecule": "C#Cc1cccc(Cl)n1", "product": "C#Cc1cc[c]c(Cl)n1 + [H]", "bond_dissociation_enthalpy_kj_per_mol": 480.7}
{"substituent": "trifluoromethyl", "molecule": "FC(F)(F)c1cccc(Cl)n1", "product": "FC(F)(F)c1cc[c]c(Cl)n1 + [H]", "bond_dissociation_enthalpy_kj_per_mol": 481.7}
{"substituent": "methylsulfonyl", "molecule": "CS(=O)(=O)c1cccc(Cl)n1", "product": "CS(=O)(=O)c1cc[c]c(Cl)n1 + [H]", "bond_dissociation_enthalpy_kj_per_mol": 482.0}
{"substituent": "hydroxymethyl", "molecule": "OCc1cccc(Cl)n1", "product": "OCc1cc[c]c(Cl)n1 + [H]", "bond_dissociation_enthalpy_kj_per_mol": 482.8}
{"substituent": "dimethylamino", "molecule": "CN(C)c1cccc(Cl)n1", "product": "CN(C)c1cc[c]c(Cl)n1 + [H]", "bond_dissociation_enthalpy_kj_per_mol": 485.0}

Deprotonation enthalpy:

{"substituent": "methylthio", "molecule": "CSC(CO)CC(F)(F)F", "product": "CSC(C[O-])CC(F)(F)F", "deprotonation_enthalpy_kj_per_mol": 1514.8}
{"substituent": "propargyl", "molecule": "C#CCC(CO)CC(F)(F)F", "product": "C#CCC(C[O-])CC(F)(F)F", "deprotonation_enthalpy_kj_per_mol": 1517.0}
{"substituent": "fluoro", "molecule": "OCC(F)CC(F)(F)F", "product": "[O-]CC(F)CC(F)(F)F", "deprotonation_enthalpy_kj_per_mol": 1519.0}
{"substituent": "amino", "molecule": "NC(CO)CC(F)(F)F", "product": "NC(C[O-])CC(F)(F)F", "deprotonation_enthalpy_kj_per_mol": 1526.0}
{"substituent": "tert-butyl", "molecule": "CC(C)(C)C(CO)CC(F)(F)F", "product": "CC(C)(C)C(C[O-])CC(F)(F)F", "deprotonation_enthalpy_kj_per_mol": 1531.9}